Calculated vibrations of CCc1c(N(C(=O)c2cc(OC)sn2)P(C)C)cnc2c1CCC2, C17H22N3O2PS (gas phase, harmonic)

Harmonic vibrations (cm^-1): 16, 28, 36, 38, 48, 79, 99, 101, 115, 119, 129, 147, 159, 170, 177, 188, 194, 196, 208, 223, 241, 251, 283, 292, 301, 314, 337, 353, 402, 407, 412, 465, 497, 548, 565, 568, 582, 594, 626, 645, 666, 685, 691, 722, 737, 763, 774, 787, 799, 815, 832, 843, 845, 868, 876, 893, 914, 925, 932, 940, 965, 974, 1005, 1026, 1042, 1055, 1059, 1092, 1125, 1144, 1154, 1184, 1204, 1220, 1234, 1240, 1250, 1255, 1276, 1286, 1301, 1307, 1320, 1324, 1328, 1344, 1350, 1359, 1412, 1423, 1436, 1454, 1462, 1467, 1476, 1483, 1487, 1487, 1488, 1495, 1502, 1503, 1509, 1511, 1514, 1521, 1578, 1615, 1637, 1704, 3022, 3036, 3036, 3036, 3038, 3039, 3050, 3056, 3096, 3098, 3109, 3114, 3117, 3118, 3118, 3118, 3124, 3152, 3153, 3156, 3175, 3256
Zero-point energy: 232.0 kcal/mol
Entropy at 298.15 K (vibrations below 60 cm^-1 counted as 60): 698.3 J/(mol K)
Rotational constants (GHz): 0.238, 0.181, 0.126